## Calculated conformers (gas phase, atoms numbered as in the SMILES, hydrogens last, from a machine-learned potential, ±0.4 kJ/mol)

### NN[C@]1(OC(F)(F)F)CNCC[C@H]1[N+](=O)[O-]

conformer	shape	ΔE (kJ/mol)
1	H17-N1-N2-C3 141°; N1-N2-C3-O4 78°; N2-C3-O4-C5 -47°; C3-O4-C5-F6 65°; C12-C13-N14-O15 5°; N2 on C3 equatorial; O4 on C3 axial; N14 on C13 equatorial; hydrogen bond N2-H···O16 2.06 Å	0.0
2	H17-N1-N2-C3 150°; N1-N2-C3-O4 70°; N2-C3-O4-C5 35°; C3-O4-C5-F6 -76°; C12-C13-N14-O15 -124°; N2 on C3 axial; O4 on C3 equatorial; N14 on C13 axial	2.1
3	H17-N1-N2-C3 -40°; N1-N2-C3-O4 62°; N2-C3-O4-C5 38°; C3-O4-C5-F6 -79°; C12-C13-N14-O15 -123°; N2 on C3 axial; O4 on C3 equatorial; N14 on C13 axial	5.6
4	H17-N1-N2-C3 -40°; N1-N2-C3-O4 70°; N2-C3-O4-C5 -100°; C3-O4-C5-F6 49°; C12-C13-N14-O15 -170°; N2 on C3 equatorial; O4 on C3 axial; N14 on C13 equatorial; hydrogen bond N2-H···O15 2.07 Å	14.1
5	H17-N1-N2-C3 -42°; N1-N2-C3-O4 -63°; N2-C3-O4-C5 -80°; C3-O4-C5-F6 169°; C12-C13-N14-O15 -115°; N2 on C3 axial; O4 on C3 equatorial; N14 on C13 axial	16.6

### NN[C@]1(OCc2ccccc2)CSCCc2ncnnc2C1

conformer	shape	ΔE (kJ/mol)
1	H23-N1-N2-C3 -54°; N1-N2-C3-O4 -67°; N2-C3-O4-C5 -55°; C3-O4-C5-C6 -95°; O4-C5-C6-C7 -41°	0.0
2	H23-N1-N2-C3 -25°; N1-N2-C3-O4 41°; N2-C3-O4-C5 68°; C3-O4-C5-C6 92°; O4-C5-C6-C7 -147°; hydrogen bond N1-H···O4 2.26 Å	0.4
3	H23-N1-N2-C3 163°; N1-N2-C3-O4 59°; N2-C3-O4-C5 -167°; C3-O4-C5-C6 -171°; O4-C5-C6-C7 -103°	13.0
4	H23-N1-N2-C3 133°; N1-N2-C3-O4 163°; N2-C3-O4-C5 70°; C3-O4-C5-C6 -167°; O4-C5-C6-C7 -47°	20.4
5	H23-N1-N2-C3 -98°; N1-N2-C3-O4 -43°; N2-C3-O4-C5 -63°; C3-O4-C5-C6 176°; O4-C5-C6-C7 74°; hydrogen bond N1-H···O4 2.25 Å	23.5